## Computed isomers (isolated molecules, 298.15 K)

### C11H14N2O3 (±0.3 kcal/mol)

isomer: enthalpy above the lowest of these (kcal/mol)
- N[C@@H](C(=O)NCOc1ccccc1)[C@H]1CO1: 0.0
- N[C@@H](C(=O)NCOc1ccccc1)[C@@H]1CO1: 1.8

### C4H7F2NOSi (±0.19 kcal/mol)

- O=C(CC(F)F)/N=C\[SiH3]: 0.0
- O=C(CC(F)F)/N=C/[SiH3]: 0.3

### C10H10F3NO3 (±0.3 kcal/mol)

- COc1ccc(C/C(=N\O)OC(F)(F)F)cc1: 0.0
- COc1ccc(C/C(=N/O)OC(F)(F)F)cc1: 1.1

### C18H12 (±0.8 kcal/mol)

- C#Cc1cccc2ccc(-c3ccccc3)cc12: 0.0
- C#Cc1ccc2cccc(-c3ccccc3)c2c1: 1.8

### C9H13F3N2O5S (±0.3 kcal/mol)

- NS(=O)(=O)[C@@]12CCC[C@@H]1O[C@H](/C(=N/O)OC(F)(F)F)C2: 0.0
- NS(=O)(=O)[C@@]12CCC[C@@H]1O[C@H](/C(=N\O)OC(F)(F)F)C2: 0.8
- NS(=O)(=O)[C@@]12CCC[C@@H]1O[C@@H](/C(=N/O)OC(F)(F)F)C2: 2.3
- NS(=O)(=O)[C@@]12CCC[C@@H]1O[C@@H](/C(=N\O)OC(F)(F)F)C2: 3.0

### C9H12O4 (±0.6 kcal/mol)

- CC(=O)C/C=C\C(=O)OCC(C)=O: 0.0
- O=C(O)CCOC(=O)/C=C/C1CC1: 2.6
- C=C(C)COC(=O)/C=C/OC(C)=O: 3.1
- CC(=O)OCOC(=O)/C=C\C1CC1: 9.5
- C=CC/C=C/C(=O)OCC(=O)OC: 10.7

### C10H13NO4 (±0.2 kcal/mol)

- Cc1ccc([C@@H](O)[C@@H](O)C[N+](=O)[O-])cc1: 0.0
- Cc1ccc([C@@H](O)[C@H](O)C[N+](=O)[O-])cc1: 0.5

### C17H30N2O (±0.9 kcal/mol)

- C1CNC[C@@H](CO[C@H]2CCC[C@@H]3[C@@H]4CNC[C@@H]4C[C@H]32)C1: 0.0
- CC1(OC[C@@H]2CCCC[C@H]3[C@@H]4CNCC[C@@H]4N[C@@H]23)CC1: 22.0
- NNC1(CC(=O)C2CCC2)CC[C@@H]2CCCC[C@H]2CC1: 23.4